Conformers, calculated (gas phase, atoms numbered as in the SMILES, hydrogens last, ±0.4 kJ/mol)

**N#C/N=C/C=C/C1CC1**

conformer: shape | ΔE (kJ/mol)
1: N3-C4-C5-C6 -179°; C5-C6-C7-C8 -34° | 0.0
2: N3-C4-C5-C6 -1°; C5-C6-C7-C8 -35° | 11.3
3: N3-C4-C5-C6 -5°; C5-C6-C7-C8 -69° | 11.9

**N#C/N=C\C=C/C1CC1**

1: N3-C4-C5-C6 -180°; C5-C6-C7-C8 -147° | 0.0
2: N3-C4-C5-C6 -180°; C5-C6-C7-C8 -36° | 14.9
3: N3-C4-C5-C6 -46°; C5-C6-C7-C8 -154° | 15.1

**N#C/N=C/C=C/S**

1: N3-C4-C5-C6 -180°; C5-C6-S7-H11 0° | 0.0
2: N3-C4-C5-C6 -180°; C5-C6-S7-H11 180° | 1.6
3: N3-C4-C5-C6 0°; C5-C6-S7-H11 0° | 8.5
4: N3-C4-C5-C6 0°; C5-C6-S7-H11 179° | 9.0